Calculated conformers of COC(=O)C(=O)C(=O)CN (gas phase, atoms numbered as in the SMILES, hydrogens last, machine-learned potential, ±0.004 eV)

| conformer | shape | ΔE (eV) |
| --- | --- | --- |
| 1 | C1-O2-C3-O4 -1°; O2-C3-C5-O6 71°; C3-C5-C7-O8 20°; C5-C7-C9-N10 -179°; C7-C9-N10-H16 -57° | 0.000 |
| 2 | C1-O2-C3-O4 1°; O2-C3-C5-O6 -88°; C3-C5-C7-O8 -8°; C5-C7-C9-N10 178°; C7-C9-N10-H16 57° | 0.003 |
| 3 | C1-O2-C3-O4 1°; O2-C3-C5-O6 -19°; C3-C5-C7-O8 126°; C5-C7-C9-N10 -26°; C7-C9-N10-H16 -85° | 0.039 |